Distorted molecules: calculated positions (bohr), displacements from the relaxed shape (bohr), forces (hartree/bohr, ±0.00018) and work on the way back, half of force times distance (hartree); atoms in the order of the SMILES, hydrogens last

**C=CO[C@@H](Cl)/C=C/O**

atom x y z dx dy dz Fx Fy Fz work
C1 -1.127 -4.804 2.414 -0.341 -0.310 -0.219 0.0250 -0.1267 0.0277 -0.0123
C2 -1.003 -2.764 3.482 -0.099 -0.610 -0.057 -0.0046 0.2494 0.0849 0.0783
O3 -1.063 -0.034 1.960 -0.110 -0.096 -0.250 0.0305 -0.0506 0.0707 0.0081
C4 -0.488 -0.017 -0.557 0.150 0.054 -0.163 -0.0094 -0.0344 0.0210 0.0033
Cl5 -3.534 -0.929 -1.682 0.001 0.255 0.187 -0.0213 -0.0128 -0.0405 0.0054
C6 -0.022 2.618 -1.319 -0.009 0.148 0.048 -0.0570 -0.1342 0.0842 0.0077
C7 1.597 2.892 -2.854 -0.455 0.053 -0.095 0.2630 -0.0579 -0.1414 0.0547
O8 2.710 4.733 -4.114 -0.111 -0.324 -0.342 -0.0748 0.1222 0.0297 0.0207
H9 -0.503 -6.209 3.908 0.215 -0.178 -0.061 -0.0189 -0.0016 -0.0310 0.0009
H10 -1.077 -4.971 0.507 -0.270 -0.026 -0.140 -0.0023 -0.0168 -0.0518 -0.0042
H11 -1.018 -1.812 5.646 -0.051 -0.062 0.110 0.0035 -0.0429 -0.0668 0.0024
H12 0.975 -1.549 -1.180 0.185 -0.082 -0.287 -0.0244 0.0331 0.0086 0.0048
H13 -1.185 3.857 -0.859 0.121 -0.131 0.049 -0.1091 0.1080 0.0468 0.0125
H14 3.351 1.249 -3.056 0.012 -0.073 0.168 -0.0606 0.0305 0.0005 0.0014
H15 1.459 6.473 -3.376 -0.163 0.118 -0.027 0.0605 -0.0655 -0.0426 0.0082

Sum of the work: 0.1921 hartree. Energy above the relaxed shape: 0.2078 hartree

**C[Si](C)(C)CCc1ccc(C(F)(F)F)cc1**

atom x y z dx dy dz Fx Fy Fz work
C1 -5.639 1.720 4.638 -0.018 -0.043 -0.077 0.0029 0.0154 0.0323 0.0016
Si2 -3.624 0.666 2.062 -0.053 0.031 -0.007 0.0171 -0.0105 -0.0068 0.0006
C3 -5.485 -1.270 -0.206 0.011 0.055 -0.050 -0.0054 -0.0284 0.0440 0.0019
C4 -0.996 -1.284 3.460 -0.054 0.024 0.051 0.0147 -0.0090 -0.0166 0.0009
C5 -2.399 3.516 0.330 -0.050 0.008 -0.025 0.0030 0.0072 0.0104 0.0002
C6 -1.217 3.127 -2.259 -0.026 0.059 0.015 0.0035 -0.0154 -0.0046 0.0005
C7 1.092 1.465 -2.206 0.007 0.104 0.016 -0.0154 -0.0423 -0.0173 0.0024
C8 3.230 2.092 -0.883 -0.039 0.003 0.046 0.0297 0.0047 0.0058 0.0004
C9 5.359 0.492 -0.767 0.012 -0.008 0.023 -0.0174 -0.0016 -0.0046 0.0002
C10 5.204 -1.861 -1.972 -0.061 -0.003 -0.021 0.0308 0.0256 0.0254 0.0012
C11 7.464 -3.536 -1.887 -0.074 0.006 -0.027 0.0386 0.0255 0.0017 0.0014
F12 8.780 -3.298 0.307 -0.002 0.033 -0.024 -0.0095 0.0023 -0.0058 -0.0001
F13 9.204 -2.902 -3.727 0.005 0.080 -0.032 -0.0166 -0.0030 0.0096 0.0003
F14 6.989 -5.919 -2.159 0.060 0.059 -0.009 -0.0112 -0.0275 -0.0064 0.0011
C15 3.102 -2.538 -3.264 -0.021 0.067 0.006 -0.0146 -0.0259 -0.0188 0.0008
C16 1.037 -0.979 -3.429 -0.014 0.014 -0.030 -0.0205 0.0316 0.0067 -0.0003
H17 -7.199 2.890 4.034 0.029 0.044 0.023 -0.0086 -0.0002 -0.0026 0.0002
H18 -4.582 2.918 6.010 -0.014 -0.052 -0.003 -0.0016 -0.0049 -0.0110 -0.0002
H19 -6.305 0.179 5.839 0.055 0.007 0.038 -0.0044 -0.0019 -0.0062 0.0002
H20 -4.340 -2.239 -1.524 -0.015 -0.046 0.089 0.0125 -0.0059 -0.0197 0.0008
H21 -6.900 -0.171 -1.064 0.044 0.021 0.031 -0.0185 0.0131 -0.0164 0.0005
H22 -6.465 -2.837 0.879 -0.013 0.008 0.021 0.0082 0.0180 -0.0099 0.0001
H23 0.256 -2.043 1.923 -0.027 0.031 -0.014 -0.0104 0.0071 0.0111 -0.0002
H24 -1.681 -2.959 4.465 0.023 -0.067 -0.025 -0.0023 0.0041 0.0008 0.0002
H25 0.265 -0.236 4.724 0.036 -0.049 0.042 -0.0050 0.0002 -0.0009 0.0001
H26 -1.034 4.476 1.549 -0.061 0.016 -0.023 0.0021 -0.0010 0.0020 0.0001
H27 -3.956 4.866 0.230 -0.025 0.039 0.068 -0.0033 0.0001 -0.0044 0.0001
H28 -2.561 2.208 -3.520 0.048 -0.042 0.008 -0.0026 0.0033 -0.0016 0.0001
H29 -0.645 4.875 -3.119 0.001 -0.004 -0.019 -0.0019 0.0128 -0.0032 0.0000
H30 3.371 3.930 0.007 0.035 0.016 0.016 -0.0020 -0.0008 0.0018 0.0000
H31 7.039 1.034 0.270 0.017 -0.044 0.043 -0.0028 -0.0003 -0.0019 0.0001
H32 3.133 -4.389 -4.139 0.068 0.044 0.034 -0.0057 0.0016 -0.0019 0.0002
H33 -0.692 -1.582 -4.461 -0.072 0.001 -0.044 0.0164 0.0060 0.0088 0.0008

Sum of the work: 0.0164 hartree. Energy above the relaxed shape: 0.0165 hartree